A distorted molecule, calculated positions (Å) and forces (eV/Å, ±0.009). Atoms in the order of the SMILES, hydrogens last

## COC/C=C\C=C\c1ccc(C(F)(F)F)cc1

Energy above the relaxed shape: 0.276 eV

atom x y z Fx Fy Fz
C1 4.493 0.526 0.079 0.008 -0.004 -0.010
O2 4.539 1.833 0.609 -0.008 0.007 0.013
C3 3.247 2.394 0.757 0.004 0.003 -0.014
C4 2.633 2.740 -0.565 0.084 0.069 0.006
C5 1.497 2.241 -1.080 0.049 -0.038 0.109
C6 0.634 1.255 -0.461 -1.342 -0.001 -1.623
C7 -0.508 0.837 -1.132 2.114 -2.026 6.001
C8 -1.404 -0.200 -0.514 0.163 0.723 -1.041
C9 -2.418 -0.701 -1.334 -0.098 -0.138 0.090
C10 -3.301 -1.671 -0.878 -0.012 -0.021 0.024
C11 -3.179 -2.153 0.419 -0.011 0.013 -0.038
C12 -4.149 -3.166 0.946 0.001 0.036 -0.007
F13 -4.708 -3.885 -0.032 -0.004 -0.005 -0.012
F14 -5.152 -2.587 1.624 0.001 -0.002 0.002
F15 -3.562 -4.023 1.789 0.005 -0.022 0.020
C16 -2.183 -1.657 1.257 -0.023 -0.023 -0.024
C17 -1.306 -0.692 0.795 0.194 0.212 -0.088
H18 4.050 0.510 -0.920 -0.002 -0.002 -0.001
H19 5.516 0.169 0.024 -0.007 0.000 -0.002
H20 3.914 -0.138 0.729 0.001 0.001 0.004
H21 2.612 1.717 1.335 -0.001 -0.003 0.004
H22 3.389 3.301 1.344 0.002 -0.002 -0.002
H23 3.193 3.459 -1.152 0.000 -0.006 0.006
H24 1.180 2.595 -2.055 0.008 0.006 0.002
H25 0.923 0.860 0.504 -0.224 -0.099 -0.087
H26 -0.745 1.199 -2.031 -0.872 1.342 -3.321
H27 -2.510 -0.331 -2.346 -0.010 -0.005 0.003
H28 -4.074 -2.054 -1.526 -0.023 -0.017 -0.017
H29 -2.095 -2.030 2.268 0.008 0.010 -0.009
H30 -0.546 -0.312 1.462 -0.005 -0.009 0.011